Proton affinities of COC(=O)C1C2C=CC21, computed (gas phase, 298.15 K, from a machine-learned potential, ±0.02 eV)

| ion formed | atom | proton affinity (eV) |
| --- | --- | --- |
| COC(=[OH+])C1C2C=CC21 | O | 8.814 |